**Effects of one substituent (computed, isolated molecules, 298.15 K, ±0.6 kcal/mol)**

**Bond dissociation enthalpy**

substituent: molecule; product; bond dissociation enthalpy (kcal/mol)
H: CC(=O)OCCO; CC(=O)O[CH]CO + [H]; 99.2
2-hydroxyethyl: CC(=O)OCC(O)CCO; CC(=O)O[CH]C(O)CCO + [H]; 99.9
chloromethyl: CC(=O)OCC(O)CCl; CC(=O)O[CH]C(O)CCl + [H]; 100.0
4-pyridyl: CC(=O)OCC(O)c1ccncc1; CC(=O)O[CH]C(O)c1ccncc1 + [H]; 100.1
4-chlorophenyl: CC(=O)OCC(O)c1ccc(Cl)cc1; CC(=O)O[CH]C(O)c1ccc(Cl)cc1 + [H]; 100.2
propargyl: C#CCC(O)COC(C)=O; C#CCC(O)[CH]OC(C)=O + [H]; 100.4
hydroxy: CC(=O)OCC(O)O; CC(=O)O[CH]C(O)O + [H]; 100.9
cyano: CC(=O)OCC(O)C#N; CC(=O)O[CH]C(O)C#N + [H]; 101.0
amino: CC(=O)OCC(N)O; CC(=O)O[CH]C(N)O + [H]; 101.1
methoxy: COC(O)COC(C)=O; COC(O)[CH]OC(C)=O + [H]; 101.2
acetoxy: CC(=O)OCC(O)OC(C)=O; CC(=O)O[CH]C(O)OC(C)=O + [H]; 101.2

**Deprotonation enthalpy**

substituent: molecule; product; deprotonation enthalpy (kcal/mol)
nitro: Cc1cccc(S(=O)(=O)NC[N+](=O)[O-])c1; Cc1cccc(S(=O)(=O)N[CH-][N+](=O)[O-])c1; 338.5
formyl: Cc1cccc(S(=O)(=O)NCC=O)c1; Cc1cccc(S(=O)(=O)N[CH-]C=O)c1; 340.3
acetyl: CC(=O)CNS(=O)(=O)c1cccc(C)c1; CC(=O)[CH-]NS(=O)(=O)c1cccc(C)c1; 343.6
carboxy: Cc1cccc(S(=O)(=O)NCC(=O)O)c1; Cc1cccc(S(=O)(=O)N[CH-]C(=O)O)c1; 348.7
methoxycarbonyl: COC(=O)CNS(=O)(=O)c1cccc(C)c1; COC(=O)[CH-]NS(=O)(=O)c1cccc(C)c1; 352.2
cyano: Cc1cccc(S(=O)(=O)NCC#N)c1; Cc1cccc(S(=O)(=O)N[CH-]C#N)c1; 352.3
methylsulfonyl: Cc1cccc(S(=O)(=O)NCS(C)(=O)=O)c1; Cc1cccc(S(=O)(=O)N[CH-]S(C)(=O)=O)c1; 352.8
carbamoyl: Cc1cccc(S(=O)(=O)NCC(N)=O)c1; Cc1cccc(S(=O)(=O)N[CH-]C(N)=O)c1; 352.9